**Reaction energies (computed, isolated molecules, 298.15 K, ±0.7 kcal/mol)**

{"reaction": "Cc1csc(C#N)n1 + O[N+](=O)[O-] = Cc1nc(C#N)sc1[N+](=O)[O-] + O", "type": "nitration of the aromatic ring with nitric acid", "heat_of_reaction_kcal_per_mol": -21.8}
{"reaction": "C=CCNC(=O)C(N)C(N)=O + Cl = CC(Cl)CNC(=O)C(N)C(N)=O", "type": "addition of hydrogen chloride to the C=C bond", "heat_of_reaction_kcal_per_mol": -18.7}
{"reaction": "C#CC=CNC(C=C)S(C)(=O)=O + Br = C#CC=CNC(CCBr)S(C)(=O)=O", "type": "addition of hydrogen bromide to the C=C bond", "heat_of_reaction_kcal_per_mol": -17.4}
{"reaction": "NC(=O)COC(=O)CC(F)(F)F + ClCl = NC(=O)COC(=O)C(Cl)C(F)(F)F + Cl", "type": "chlorination of a saturated carbon", "heat_of_reaction_kcal_per_mol": -20.7}